**Reaction enthalpies from bond strengths, computed (isolated molecules, 298.15 K, bond dissociation enthalpies in kJ/mol, ±3 kJ/mol)**

O=C(NCCO)c1cccc(F)c1 + ClCl -> O=C(NC(Cl)CO)c1cccc(F)c1 + Cl
Broken: C-H in O=C(NCCO)c1cccc(F)c1 389.2, Cl-Cl in ClCl 242.0
Formed: C-Cl in O=C(NC(Cl)CO)c1cccc(F)c1 335.2, H-Cl in Cl 431.1
ΔH = 631.2 - 766.3 = -135.1 kJ/mol